Conformers, computed (isolated molecules, atoms numbered as in the SMILES, hydrogens last, machine-learned potential, ±0.004 eV)

C#C[C@H]1c2ncccc2N[C@H]1[C@](F)(/C=N\O)Sc1ccccc1:

conformer	shape	relative energy (eV)
1	N10-C11-C12-F13 -174°; C11-C12-C14-N15 -83°; C14-N15-O16-H32 -178°; C11-C12-S17-C18 -64°; C12-S17-C18-C19 -81°	0.000
2	N10-C11-C12-F13 173°; C11-C12-C14-N15 153°; C14-N15-O16-H32 177°; C11-C12-S17-C18 175°; C12-S17-C18-C19 -93°	0.063
3	N10-C11-C12-F13 81°; C11-C12-C14-N15 -47°; C14-N15-O16-H32 -178°; C11-C12-S17-C18 178°; C12-S17-C18-C19 -102°	0.071
4	N10-C11-C12-F13 78°; C11-C12-C14-N15 -48°; C14-N15-O16-H32 -180°; C11-C12-S17-C18 169°; C12-S17-C18-C19 -107°	0.071
5	N10-C11-C12-F13 65°; C11-C12-C14-N15 -46°; C14-N15-O16-H32 -178°; C11-C12-S17-C18 176°; C12-S17-C18-C19 -103°	0.077

C#C[C@H]1c2ncccc2N[C@H]1[C@@](F)(/C=N\O)Sc1ccccc1:

conformer	shape	relative energy (eV)
1	N10-C11-C12-F13 63°; C11-C12-C14-N15 56°; C14-N15-O16-H32 -178°; C11-C12-S17-C18 -178°; C12-S17-C18-C19 -79°	0.000
2	N10-C11-C12-F13 43°; C11-C12-C14-N15 49°; C14-N15-O16-H32 179°; C11-C12-S17-C18 177°; C12-S17-C18-C19 -83°	0.024
3	N10-C11-C12-F13 73°; C11-C12-C14-N15 63°; C14-N15-O16-H32 178°; C11-C12-S17-C18 79°; C12-S17-C18-C19 -123°	0.031
4	N10-C11-C12-F13 59°; C11-C12-C14-N15 33°; C14-N15-O16-H32 -179°; C11-C12-S17-C18 -66°; C12-S17-C18-C19 86°	0.034
5	N10-C11-C12-F13 39°; C11-C12-C14-N15 51°; C14-N15-O16-H32 178°; C11-C12-S17-C18 55°; C12-S17-C18-C19 -108°	0.042

NC(=O)CC(=O)c1cccc(S)c1:

conformer	shape	relative energy (eV)
1	H14-N1-C2-O3 -7°; N1-C2-C4-C5 -62°; C2-C4-C5-O6 91°; C4-C5-C7-C8 -167°; C10-C11-S12-H21 -171°	0.000
2	H14-N1-C2-O3 8°; N1-C2-C4-C5 62°; C2-C4-C5-O6 -87°; C4-C5-C7-C8 -14°; C10-C11-S12-H21 -177°	0.006
3	H14-N1-C2-O3 171°; N1-C2-C4-C5 62°; C2-C4-C5-O6 -90°; C4-C5-C7-C8 -13°; C10-C11-S12-H21 -2°	0.015
4	H14-N1-C2-O3 -167°; N1-C2-C4-C5 -24°; C2-C4-C5-O6 13°; C4-C5-C7-C8 -6°; C10-C11-S12-H21 180°; hydrogen bond N1-H···O6 1.94 Å	0.026
5	H14-N1-C2-O3 -7°; N1-C2-C4-C5 -61°; C2-C4-C5-O6 90°; C4-C5-C7-C8 -168°; C10-C11-S12-H21 1°	0.026

CC#C[C@H]1CC[C@H]1N:

conformer	shape	relative energy (eV)
1	C6-C7-N8-H18 -176°	0.000
2	C6-C7-N8-H18 52°	0.046
3	C6-C7-N8-H18 163°	0.068
4	C6-C7-N8-H18 60°	0.154
5	C6-C7-N8-H18 -79°	0.164

19
CC#C[C@H]1CC[C@H]1N conformer 1, 0.000 eV
C -2.683 -1.892 0.632
C -1.754 -0.826 0.267
C -1.008 0.078 -0.029
C -0.056 1.115 -0.393
C 0.711 1.696 0.827
C 1.823 0.654 0.583
C 1.325 0.515 -0.862
N 1.437 -0.779 -1.476
H -2.229 -2.870 0.481
H -3.586 -1.841 0.026
H -2.972 -1.811 1.678
H -0.518 1.835 -1.066
H 1.052 2.708 0.619
H 0.193 1.673 1.781
H 2.859 0.947 0.737
H 1.622 -0.265 1.133
H 1.813 1.252 -1.501
H 1.136 -0.752 -2.441
H 0.834 -1.438 -0.997

19
CC#C[C@H]1CC[C@H]1N conformer 2, 0.046 eV
C 1.596 2.832 0.908
C 0.615 1.797 0.592
C -0.217 0.958 0.341
C -1.194 -0.078 0.031
C -1.256 -0.402 -1.489
C -0.207 -1.508 -1.258
C -0.625 -1.511 0.233
N 0.301 -1.701 1.319
H 2.590 2.404 1.022
H 1.337 3.335 1.838
H 1.638 3.580 0.119
H -2.137 0.135 0.531
H -2.228 -0.814 -1.753
H -1.003 0.407 -2.168
H -0.299 -2.436 -1.818
H 0.804 -1.113 -1.365
H -1.466 -2.192 0.370
H 1.075 -1.054 1.232
H 0.675 -2.640 1.316

19
CC#C[C@H]1CC[C@H]1N conformer 3, 0.068 eV
C 2.599 -1.831 -1.576
C 1.435 -1.350 -0.837
C 0.473 -0.977 -0.209
C -0.674 -0.469 0.519
C -0.447 0.418 1.769
C -1.630 1.298 1.310
C -1.487 0.720 -0.112
N -0.762 1.618 -0.985
H 3.351 -2.224 -0.894
H 2.319 -2.626 -2.264
H 3.053 -1.028 -2.153
H -1.360 -1.282 0.761
H -0.519 -0.072 2.736
H 0.505 0.942 1.709
H -2.565 0.998 1.778
H -1.521 2.378 1.388
H -2.405 0.420 -0.613
H -0.443 1.116 -1.805
H 0.076 1.953 -0.523

19
CC#C[C@H]1CC[C@H]1N conformer 4, 0.154 eV
C -1.900 -0.331 -3.036
C -1.286 -0.454 -1.717
C -0.799 -0.554 -0.617
C -0.163 -0.651 0.685
C 1.356 -0.962 0.743
C 1.472 0.033 1.916
C 0.115 0.656 1.492
N 0.161 1.826 0.639
H -1.440 -1.018 -3.744
H -1.785 0.681 -3.421
H -2.964 -0.555 -2.988
H -0.708 -1.350 1.319
H 1.637 -1.997 0.920
H 1.861 -0.605 -0.152
H 2.327 0.707 1.923
H 1.402 -0.468 2.881
H -0.585 0.850 2.303
H 0.626 1.621 -0.237
H 0.674 2.572 1.090